**Electron affinities of radicals, computed (isolated molecules, 298.15 K, from a machine-learned potential, ±0.6 kcal/mol)**

radical                                  anion                                     electron affinity (kcal/mol)
NC(=O)[C]1CN([N+](=O)[O-])CCO1           NC(=O)[C-]1CN([N+](=O)[O-])CCO1           43.0
O=C(Oc1ccc2c(c1)[N]CCCC2)n1nnc(SC=NO)n1  O=C(Oc1ccc2c(c1)[N-]CCCC2)n1nnc(SC=NO)n1  48.8
COc1ccc([N]C(N)=O)cc1                    COc1ccc([N-]C(N)=O)cc1                    54.2
[O]N=CSc1nnn(C(=O)Oc2ccc3c(c2)NCCCC3)n1  O=C(Oc1ccc2c(c1)NCCCC2)n1nnc(SC=N[O-])n1  57.2
CC(C)C1=NC(c2ccccc2)=C[N]1               CC(C)c1nc(-c2ccccc2)c[n-]1                60.3
COc1ccc(NC([NH])=O)cc1                   COc1ccc(NC([NH-])=O)cc1                   65.6
[O]c1ccc(Cc2ccccc2)nn1                   [O-]c1ccc(Cc2ccccc2)nn1                   70.9
[NH]C(=O)C1CN([N+](=O)[O-])CCO1          [NH-]C(=O)C1CN([N+](=O)[O-])CCO1          79.5